Geometry and vibrations (computed, isolated molecules, Å, at the energy minimum)

C=Cc1nnn[nH]1, C3H4N4:

11
C=Cc1nnn[nH]1 C3H4N4
C 1.839 -0.607 0.694
C 0.726 0.123 0.777
C -0.330 0.043 -0.220
N -0.362 -0.711 -1.300
N -1.543 -0.445 -1.911
N -2.223 0.431 -1.254
N -1.473 0.749 -0.184
H 1.988 -1.291 -0.129
H 2.608 -0.526 1.446
H 0.571 0.809 1.599
H -1.802 1.425 0.482

Vibrational wavenumbers, cm⁻¹: 79, 210, 264, 471, 561, 616, 689, 726, 785, 974, 1001, 1008, 1039, 1073, 1084, 1125, 1250, 1311, 1348, 1429, 1466, 1581, 1693, 3165, 3184, 3266, 3669
Zero-point energy: 50.1 kcal/mol
Entropy at 298.15 K (vibrations below 60 cm^-1 counted as 60): 322.6 J/(mol K)
Rotational constants (GHz): 8.769, 2.122, 1.709

COCC/N=C(/CCCl)OC, C7H14ClNO2:

25
COCC/N=C(/CCCl)OC C7H14ClNO2
C -0.882 2.283 3.887
O -1.024 2.125 2.496
C -0.337 0.985 2.033
C -0.540 0.890 0.539
N 0.159 -0.288 0.050
C 0.127 -0.515 -1.194
C 0.820 -1.715 -1.775
C 1.524 -2.512 -0.698
Cl 2.335 -3.928 -1.436
O -0.548 0.316 -2.033
C -0.515 0.071 -3.434
H -1.430 3.176 4.172
H 0.170 2.403 4.166
H -1.289 1.423 4.427
H -0.718 0.080 2.520
H 0.733 1.061 2.261
H -0.168 1.797 0.058
H -1.608 0.829 0.318
H 1.544 -1.404 -2.529
H 0.096 -2.352 -2.285
H 0.828 -2.887 0.042
H 2.286 -1.926 -0.200
H -1.124 0.850 -3.879
H -0.939 -0.901 -3.681
H 0.498 0.140 -3.826

Vibrational wavenumbers, cm⁻¹: 28, 58, 60, 64, 94, 109, 122, 137, 204, 207, 225, 245, 262, 339, 381, 448, 527, 590, 645, 760, 794, 808, 859, 1006, 1022, 1073, 1089, 1107, 1123, 1140, 1167, 1174, 1178, 1186, 1187, 1237, 1239, 1244, 1294, 1310, 1317, 1346, 1403, 1438, 1478, 1483, 1487, 1490, 1498, 1500, 1514, 1514, 1515, 1532, 1742, 2984, 2995, 3021, 3033, 3044, 3048, 3052, 3080, 3091, 3122, 3124, 3139, 3163, 3189
Zero-point energy: 133.1 kcal/mol
Entropy at 298.15 K (vibrations below 60 cm^-1 counted as 60): 502.4 J/(mol K)
Rotational constants (GHz): 1.280, 0.347, 0.276

COCC/N=C(\CCCl)OC, C7H14ClNO2:

25
COCC/N=C(\CCCl)OC C7H14ClNO2
C -2.141 -0.556 -2.327
O -0.974 -0.555 -1.536
C 0.020 0.288 -2.078
C 1.207 0.301 -1.142
N 0.877 1.012 0.074
C 0.852 0.409 1.187
C 1.148 -1.032 1.513
C -0.118 -1.863 1.392
Cl 0.230 -3.577 1.763
O 0.490 1.066 2.311
C 0.123 2.432 2.134
H -2.567 0.449 -2.397
H -2.858 -1.217 -1.850
H -1.932 -0.921 -3.337
H -0.371 1.305 -2.192
H 0.326 -0.082 -3.063
H 2.018 0.836 -1.639
H 1.534 -0.731 -0.985
H 1.911 -1.429 0.849
H 1.525 -1.083 2.532
H -0.522 -1.824 0.386
H -0.870 -1.533 2.102
H -0.142 2.790 3.123
H -0.722 2.515 1.453
H 0.955 3.001 1.726

Vibrational wavenumbers, cm⁻¹: 32, 47, 60, 94, 101, 106, 164, 193, 224, 235, 253, 275, 295, 358, 383, 473, 561, 620, 666, 770, 789, 843, 877, 953, 1003, 1055, 1064, 1077, 1114, 1133, 1170, 1180, 1185, 1189, 1226, 1230, 1264, 1272, 1307, 1309, 1334, 1372, 1389, 1423, 1477, 1481, 1488, 1490, 1500, 1508, 1509, 1510, 1513, 1523, 1739, 2988, 2998, 3021, 3038, 3055, 3056, 3077, 3087, 3102, 3134, 3138, 3139, 3168, 3173
Zero-point energy: 133.8 kcal/mol
Entropy at 298.15 K (vibrations below 60 cm^-1 counted as 60): 485.4 J/(mol K)
Rotational constants (GHz): 0.823, 0.661, 0.432

NS(=O)(=O)/C(=N/O)[C@@]12CCC[C@@H]1C[C@@H](NC(=O)n1ccnn1)CN2, C12H19N7O4S:

43
NS(=O)(=O)/C(=N/O)[C@@]12CCC[C@@H]1C[C@@H](NC(=O)n1ccnn1)CN2 C12H19N7O4S
N -3.408 -0.477 -3.534
S -2.255 -1.138 -2.607
O -2.582 -2.519 -2.443
O -0.997 -0.743 -3.153
C -2.394 -0.398 -0.987
N -3.253 0.554 -0.962
O -3.512 1.183 0.223
C -1.619 -1.032 0.159
C -2.472 -2.147 0.820
C -1.496 -3.294 1.160
C -0.099 -2.714 0.938
C -0.301 -1.747 -0.230
C 0.863 -0.806 -0.520
C 1.025 0.244 0.565
N 2.059 1.187 0.185
C 2.668 1.941 1.109
O 2.464 1.938 2.302
N 3.655 2.813 0.555
C 4.438 3.689 1.229
C 5.196 4.270 0.253
N 4.849 3.732 -0.956
N 3.918 2.852 -0.770
C -0.303 0.956 0.799
N -1.373 0.026 1.164
H -4.336 -0.698 -3.202
H -3.281 0.519 -3.647
H -2.839 0.844 0.871
H -2.970 -1.738 1.699
H -3.245 -2.486 0.135
H -1.658 -4.120 0.468
H -1.641 -3.676 2.168
H 0.646 -3.474 0.707
H 0.247 -2.185 1.829
H -0.484 -2.355 -1.117
H 1.783 -1.384 -0.622
H 0.684 -0.306 -1.475
H 1.341 -0.213 1.505
H 2.326 1.314 -0.779
H 4.372 3.800 2.295
H 5.956 5.024 0.331
H -0.600 1.476 -0.115
H -0.201 1.696 1.590
H -1.170 -0.407 2.057

Vibrational wavenumbers, cm⁻¹: 23, 27, 33, 55, 62, 65, 86, 110, 140, 149, 168, 176, 184, 208, 233, 250, 265, 273, 288, 328, 354, 372, 396, 414, 426, 443, 453, 464, 506, 514, 544, 556, 563, 602, 610, 628, 641, 701, 706, 711, 720, 771, 775, 809, 810, 839, 856, 892, 894, 900, 925, 941, 946, 959, 962, 1003, 1021, 1028, 1034, 1049, 1054, 1063, 1078, 1107, 1110, 1120, 1121, 1129, 1139, 1166, 1177, 1204, 1219, 1222, 1232, 1232, 1251, 1299, 1301, 1311, 1322, 1329, 1331, 1346, 1355, 1357, 1374, 1391, 1403, 1404, 1428, 1470, 1477, 1493, 1494, 1504, 1509, 1520, 1528, 1567, 1581, 1607, 1632, 1798, 3036, 3038, 3040, 3060, 3061, 3068, 3082, 3089, 3104, 3113, 3114, 3130, 3157, 3286, 3309, 3522, 3531, 3592, 3636
Zero-point energy: 216.7 kcal/mol
Entropy at 298.15 K (vibrations below 60 cm^-1 counted as 60): 643.0 J/(mol K)
Rotational constants (GHz): 0.419, 0.115, 0.107

NS(=O)(=O)/C(=N/O)[C@@]12CCC[C@@H]1C[C@H](NC(=O)n1ccnn1)CN2, C12H19N7O4S:

43
NS(=O)(=O)/C(=N/O)[C@@]12CCC[C@@H]1C[C@H](NC(=O)n1ccnn1)CN2 C12H19N7O4S
N 4.923 -0.006 -1.429
S 3.327 0.141 -1.670
O 3.147 1.128 -2.682
O 2.805 -1.178 -1.811
C 2.609 0.808 -0.163
N 3.490 0.902 0.759
O 2.975 1.391 1.963
C 1.112 1.155 -0.049
C 0.977 2.675 0.148
C 1.071 3.234 -1.265
C 0.219 2.262 -2.086
C 0.317 0.897 -1.370
C -1.053 0.321 -1.032
C -0.934 -1.022 -0.318
N -2.191 -1.283 0.366
C -2.496 -2.509 0.800
O -1.837 -3.516 0.681
N -3.763 -2.564 1.470
C -4.350 -3.662 2.002
C -5.524 -3.190 2.517
N -5.600 -1.845 2.283
N -4.535 -1.471 1.649
C 0.261 -0.992 0.645
N 0.502 0.393 1.035
H 5.382 0.885 -1.305
H 5.149 -0.663 -0.696
H 3.750 1.391 2.531
H -0.019 2.843 0.562
H 1.707 3.082 0.843
H 0.720 4.262 -1.332
H 2.103 3.211 -1.615
H 0.546 2.196 -3.121
H -0.822 2.592 -2.085
H 0.827 0.172 -2.000
H -1.576 1.024 -0.378
H -1.644 0.216 -1.943
H -0.783 -1.828 -1.037
H -2.825 -0.534 0.592
H -3.884 -4.628 1.955
H -6.307 -3.713 3.033
H 1.127 -1.450 0.152
H 0.038 -1.583 1.530
H 1.062 0.456 1.871

Vibrational wavenumbers, cm⁻¹: 15, 27, 33, 64, 72, 78, 86, 126, 139, 168, 172, 177, 194, 207, 224, 231, 263, 279, 290, 323, 338, 371, 381, 405, 425, 451, 463, 466, 488, 494, 526, 530, 540, 558, 587, 598, 629, 645, 674, 687, 707, 715, 772, 809, 809, 837, 855, 874, 886, 891, 892, 905, 930, 956, 960, 970, 994, 1006, 1029, 1036, 1054, 1063, 1076, 1093, 1102, 1112, 1124, 1131, 1150, 1160, 1177, 1202, 1213, 1223, 1226, 1236, 1262, 1273, 1294, 1297, 1303, 1321, 1336, 1341, 1349, 1354, 1370, 1382, 1397, 1403, 1414, 1423, 1476, 1479, 1487, 1494, 1502, 1509, 1517, 1527, 1565, 1602, 1654, 1803, 2999, 3035, 3043, 3054, 3062, 3075, 3093, 3108, 3112, 3114, 3123, 3136, 3284, 3309, 3538, 3577, 3602, 3649, 3828
Zero-point energy: 216.5 kcal/mol
Entropy at 298.15 K (vibrations below 60 cm^-1 counted as 60): 641.5 J/(mol K)
Rotational constants (GHz): 0.500, 0.106, 0.102

NS(=O)(=O)/C(=N/O)[C@@]12CCC[C@H]1C[C@H](NC(=O)n1ccnn1)CN2, C12H19N7O4S:

43
NS(=O)(=O)/C(=N/O)[C@@]12CCC[C@H]1C[C@H](NC(=O)n1ccnn1)CN2 C12H19N7O4S
N 3.837 -0.801 3.187
S 2.397 -0.311 2.622
O 2.501 1.092 2.391
O 1.412 -0.853 3.494
C 2.177 -1.064 0.995
N 3.307 -1.512 0.593
O 3.280 -2.044 -0.697
C 0.878 -1.080 0.152
C 0.473 -2.555 -0.022
C -0.235 -2.882 1.304
C -0.937 -1.576 1.752
C -0.440 -0.539 0.743
C -0.445 0.946 1.049
C 0.007 1.697 -0.214
N -1.008 1.631 -1.255
C -2.056 2.458 -1.252
O -2.281 3.363 -0.481
N -2.979 2.193 -2.318
C -4.105 2.889 -2.599
C -4.626 2.246 -3.686
N -3.809 1.201 -4.014
N -2.814 1.171 -3.185
C 1.290 1.104 -0.785
N 1.097 -0.322 -1.078
H 3.851 -1.786 3.408
H 4.605 -0.527 2.591
H 4.191 -2.325 -0.818
H -0.222 -2.592 -0.861
H 1.304 -3.219 -0.238
H 0.504 -3.175 2.052
H -0.924 -3.716 1.192
H -0.677 -1.321 2.773
H -2.021 -1.658 1.691
H -1.090 -0.656 -0.131
H 0.212 1.205 1.876
H -1.450 1.278 1.314
H 0.165 2.748 0.022
H -0.977 0.885 -1.935
H -4.401 3.738 -2.013
H -5.518 2.457 -4.246
H 2.100 1.289 -0.071
H 1.538 1.609 -1.718
H 1.892 -0.684 -1.585

Vibrational wavenumbers, cm⁻¹: 25, 32, 33, 46, 72, 83, 94, 126, 153, 159, 172, 180, 198, 233, 242, 259, 270, 291, 315, 332, 360, 366, 381, 422, 430, 443, 459, 472, 505, 511, 515, 541, 552, 588, 609, 619, 623, 634, 685, 694, 708, 736, 776, 805, 810, 825, 848, 876, 886, 892, 899, 920, 930, 946, 958, 966, 974, 1002, 1026, 1032, 1054, 1062, 1067, 1105, 1107, 1114, 1124, 1128, 1142, 1180, 1184, 1202, 1209, 1221, 1225, 1229, 1252, 1269, 1289, 1296, 1310, 1314, 1328, 1343, 1346, 1365, 1377, 1385, 1388, 1395, 1417, 1436, 1475, 1486, 1498, 1506, 1509, 1515, 1525, 1527, 1555, 1604, 1640, 1802, 3011, 3014, 3054, 3064, 3065, 3073, 3094, 3098, 3110, 3134, 3145, 3155, 3284, 3309, 3537, 3559, 3581, 3648, 3824
Zero-point energy: 217.0 kcal/mol
Entropy at 298.15 K (vibrations below 60 cm^-1 counted as 60): 634.0 J/(mol K)
Rotational constants (GHz): 0.496, 0.121, 0.115